Reaction energies, computed (gas phase, 298.15 K, machine-learned potential, ±0.6 kcal/mol)

| reaction | reaction enthalpy (kcal/mol) |
| --- | --- |
| CC(C)(C)C1NSCC1Cl + Cl (hydrogen chloride) ⇌ CC(C)(C)C1CCSN1 + ClCl (chlorine) | 29.4 |
| CC(C)(CCl)C1CCSN1 + Cl (hydrogen chloride) ⇌ CC(C)(C)C1CCSN1 + ClCl (chlorine) | 29.3 |
| CC (ethane) + CC(C)C1CCSN1 ⇌ CC(C)(C)C1CCSN1 + C (methane) | -4.7 |
| CC(C)(CCl)CPCN + Cl (hydrogen chloride) ⇌ CC(C)(C)CPCN + ClCl (chlorine) | 29.3 |
| CC(C)(C)C(Cl)PCN + Cl (hydrogen chloride) ⇌ CC(C)(C)CPCN + ClCl (chlorine) | 28.7 |
| CC(C)C (isobutane) + CCPCN ⇌ CC(C)(C)CPCN + C (methane) | -5.2 |